Conformers (computed, gas phase, atoms numbered as in the SMILES, hydrogens last, machine-learned potential, ±0.1 kcal/mol):

NNc1cncc(C(F)(F)F)c1:

conformer: shape | ΔE (kcal/mol)
- 1: H13-N1-N2-C3 -36°; N1-N2-C3-C4 160°; C6-C7-C8-F9 -154° | 0.00
- 2: H13-N1-N2-C3 146°; N1-N2-C3-C4 161°; C6-C7-C8-F9 -29° | 0.20
- 3: H13-N1-N2-C3 146°; N1-N2-C3-C4 160°; C6-C7-C8-F9 -86° | 0.21
- 4: H13-N1-N2-C3 -36°; N1-N2-C3-C4 -22°; C6-C7-C8-F9 -85° | 0.40
- 5: H13-N1-N2-C3 -94°; N1-N2-C3-C4 -21°; C6-C7-C8-F9 157° | 0.90

NNc1cncc(C=O)n1:

- 1: H11-N1-N2-C3 30°; N1-N2-C3-C4 -167°; C6-C7-C8-O9 0° | 0.00
- 2: H11-N1-N2-C3 -98°; N1-N2-C3-C4 -24°; C6-C7-C8-O9 0° | 0.63
- 3: H11-N1-N2-C3 -38°; N1-N2-C3-C4 -23°; C6-C7-C8-O9 0° | 1.14
- 4: H11-N1-N2-C3 -86°; N1-N2-C3-C4 -168°; C6-C7-C8-O9 178° | 2.02
- 5: H11-N1-N2-C3 141°; N1-N2-C3-C4 -24°; C6-C7-C8-O9 179° | 3.15